## Vibrations of C1C[C@@H]2CCN[C@H]2C1, C7H13N (computed, gas phase, harmonic)

Vibrational wavenumbers, cm⁻¹: 77, 115, 214, 315, 384, 504, 581, 599, 640, 762, 811, 846, 873, 904, 921, 936, 969, 990, 1017, 1028, 1070, 1144, 1152, 1158, 1182, 1191, 1229, 1243, 1264, 1272, 1298, 1307, 1315, 1327, 1342, 1380, 1405, 1422, 1436, 1492, 1502, 1505, 1521, 1532, 2908, 3011, 3031, 3045, 3050, 3055, 3067, 3074, 3094, 3106, 3113, 3120, 3553
Zero-point energy: 5.294 eV
Entropy at 298.15 K (vibrations below 60 cm^-1 counted as 60): 350.0 J/(mol K)
Rotational constants (GHz): 3.982, 1.834, 1.357